Bond strengths (calculated, isolated molecules, 298.15 K, from a machine-learned potential, ±1.8 kJ/mol)

O=C1CCO1:

bond: radicals formed, bond dissociation enthalpy (kJ/mol)
C-H: O=C1[CH]CO1 + [H], 420
C-H: O=C1C[CH]O1 + [H], 424

COc1cc(N)ccn1:

C-O: [CH3] + Nc1ccnc([O])c1, 310
N-H: COc1cc([NH])ccn1 + [H], 404
C-H: [CH2]Oc1cc(N)ccn1 + [H], 411
C-O: C[O] + Nc1c[c]ncc1, 437
C-N: COc1c[c]ccn1 + [NH2], 445
C-H: COc1cc(N)c[c]n1 + [H], 452
C-H: COc1cc(N)[c]cn1 + [H], 482
C-H: COc1[c]c(N)ccn1 + [H], 483